**Computed proton affinities (isolated molecules, 298.15 K, from a machine-learned potential, ±0.02 eV)**

C=CCNS(=O)(=O)CC(=O)OC

ion formed: atom | proton affinity (eV)
C=CCNS(=O)(=O)CC(=[OH+])OC: O | 8.782
C=CCNS(=O)(=[OH+])CC(=O)OC: O | 8.756

BrC1CCN(C2CC2)CC1

BrC1CC[NH+](C2CC2)CC1: N | 9.878

CN(C)C=C(O)CC(C)(C)C

C[NH+](C)C=C(O)CC(C)(C)C: N | 10.009

CS(=O)(=O)c1cccc(CCC(F)(F)F)c1

CS(=O)(=[OH+])c1cccc(CCC(F)(F)F)c1: O | 8.625

COc1cccc(C(=O)Cc2ccccc2)c1

COc1cccc(C(=[OH+])Cc2ccccc2)c1: O | 9.297
C[OH+]c1cccc(C(=O)Cc2ccccc2)c1: O | 8.115

CCC(CS(C)=O)=NC

CCC(CS(C)=O)=[NH+]C: N | 10.145

CCc1cc(OC)ccc1N(C)C

CCc1cc(OC)ccc1[NH+](C)C: N | 10.060
CCc1cc([OH+]C)ccc1N(C)C: O | 8.407

O=Cc1cc([N+](=O)[O-])[nH]n1

O=Cc1cc([N+](=O)[O-])[nH][nH+]1: N | 8.326
O=[N+]([O-])c1cc(C=[OH+])n[nH]1: O | 8.174

O=C(O)CC(=O)Br

O=C(Br)CC(O)=[OH+]: O | 8.291

CCCS(=O)(=O)NCS(C)(=O)=O

CCCS(=O)(=O)NCS(C)(=O)=[OH+]: O | 8.694
CCCS(=O)(=[OH+])NCS(C)(=O)=O: O | 8.689

C#CCNC(=O)C(N)Br

C#CCNC(=[OH+])C(N)Br: O | 9.115
C#CCNC(=O)C([NH3+])Br: N | 9.072

CC(=O)Nc1cccc(C(=O)OCN)c1

CC(=O)Nc1cccc(C(=O)OC[NH3+])c1: N | 9.385
CC(=[OH+])Nc1cccc(C(=O)OCN)c1: O | 9.103